Bond strengths of COCNC(=O)C(N)OC(C)=O (computed, gas phase, 298.15 K, ±0.5 kcal/mol)

{"bond": "N-H", "radicals_formed": "COC[N]C(=O)C(N)OC(C)=O + hydrogen atom ([H])", "bond_dissociation_enthalpy_kcal_per_mol": 113.3}
{"bond": "N-H", "radicals_formed": "COCNC(=O)C([NH])OC(C)=O + hydrogen atom ([H])", "bond_dissociation_enthalpy_kcal_per_mol": 104.2}
{"bond": "C-N", "radicals_formed": "COC[NH] + CC(=O)OC(N)[C]=O", "bond_dissociation_enthalpy_kcal_per_mol": 102.4}
{"bond": "C-N", "radicals_formed": "[CH2]OC + CC(=O)OC(N)C([NH])=O", "bond_dissociation_enthalpy_kcal_per_mol": 100.6}
{"bond": "C-O", "radicals_formed": "COCNC(=O)C(N)[O] + acetyl radical (C[C]=O)", "bond_dissociation_enthalpy_kcal_per_mol": 99.7}
{"bond": "C-H", "radicals_formed": "[CH2]C(=O)OC(N)C(=O)NCOC + hydrogen atom ([H])", "bond_dissociation_enthalpy_kcal_per_mol": 98.8}
{"bond": "C-H", "radicals_formed": "[CH2]OCNC(=O)C(N)OC(C)=O + hydrogen atom ([H])", "bond_dissociation_enthalpy_kcal_per_mol": 97.1}
{"bond": "C-C", "radicals_formed": "COCNC(=O)C(N)O[C]=O + methyl radical ([CH3])", "bond_dissociation_enthalpy_kcal_per_mol": 95.8}
{"bond": "C-H", "radicals_formed": "CO[CH]NC(=O)C(N)OC(C)=O + hydrogen atom ([H])", "bond_dissociation_enthalpy_kcal_per_mol": 95.1}
{"bond": "C-H", "radicals_formed": "COCNC(=O)[C](N)OC(C)=O + hydrogen atom ([H])", "bond_dissociation_enthalpy_kcal_per_mol": 90.8}
{"bond": "C-N", "radicals_formed": "COCNC(=O)[CH]OC(C)=O + amino radical ([NH2])", "bond_dissociation_enthalpy_kcal_per_mol": 86.5}
{"bond": "C-C", "radicals_formed": "COCN[C]=O + CC(=O)O[CH]N", "bond_dissociation_enthalpy_kcal_per_mol": 86.1}
{"bond": "C-O", "radicals_formed": "methyl radical ([CH3]) + CC(=O)OC(N)C(=O)NC[O]", "bond_dissociation_enthalpy_kcal_per_mol": 85.7}
{"bond": "C-O", "radicals_formed": "COCNC(=O)[CH]N + CC([O])=O", "bond_dissociation_enthalpy_kcal_per_mol": 83.5}
{"bond": "C-O", "radicals_formed": "methoxy radical (C[O]) + [CH2]NC(=O)C(N)OC(C)=O", "bond_dissociation_enthalpy_kcal_per_mol": 82.7}